Molecules in contact (calculated, gas phase, best geometry found, against the relaxed molecules far apart, ±0.004 eV)

pair	binding energy (eV)
[SiH3]CO[SiH3] with Nc1ccccc1	0.251
N#CC=C=O with C#N	0.241
O=C[C@@H](F)Cl with ClC(Cl)Cl	0.173
O=C=C/C=C/O with CS	0.261